Bond strengths (computed, gas phase, 298.15 K, machine-learned potential, ±0.6 kcal/mol)

**COc1cc2ccc(Cc3ccccc3)cc2o1**

bond	radicals formed	bond dissociation enthalpy (kcal/mol)
C-O	methyl radical, [CH3] + [O]c1cc2ccc(Cc3ccccc3)cc2o1	45.5
C-H	COc1cc2ccc([CH]c3ccccc3)cc2o1 + hydrogen atom, [H]	82.1
C-C	[CH2]c1ccc2cc(OC)oc2c1 + phenyl radical, [c]1ccccc1	89.6
C-C	COc1cc2cc[c]cc2o1 + benzyl radical, [CH2]c1ccccc1	90.9
C-H	[CH2]Oc1cc2ccc(Cc3ccccc3)cc2o1 + hydrogen atom, [H]	99.4
C-O	methoxy radical, C[O] + [c]1cc2ccc(Cc3ccccc3)cc2o1	110.4
C-H	COc1cc2ccc(Cc3c[c]ccc3)cc2o1 + hydrogen atom, [H]	112.4
C-H	COc1cc2ccc(Cc3[c]cccc3)cc2o1 + hydrogen atom, [H]	112.6
C-H	COc1cc2ccc(Cc3cc[c]cc3)cc2o1 + hydrogen atom, [H]	112.8
C-H	COc1cc2c[c]c(Cc3ccccc3)cc2o1 + hydrogen atom, [H]	113.0
C-H	COc1cc2[c]cc(Cc3ccccc3)cc2o1 + hydrogen atom, [H]	113.2
C-H	COc1cc2ccc(Cc3ccccc3)[c]c2o1 + hydrogen atom, [H]	115.0
C-H	COc1[c]c2ccc(Cc3ccccc3)cc2o1 + hydrogen atom, [H]	120.9

**COc1cc2ccc(NC(C)=O)cc2o1**

bond	radicals formed	bond dissociation enthalpy (kcal/mol)
C-O	methyl radical, [CH3] + CC(=O)Nc1ccc2cc([O])oc2c1	44.6
C-N	COc1cc2ccc([NH])cc2o1 + acetyl radical, C[C]=O	80.2
C-C	COc1cc2ccc(N[C]=O)cc2o1 + methyl radical, [CH3]	87.7
N-H	COc1cc2ccc([N]C(C)=O)cc2o1 + hydrogen atom, [H]	92.5
C-H	[CH2]C(=O)Nc1ccc2cc(OC)oc2c1 + hydrogen atom, [H]	97.7
C-H	[CH2]Oc1cc2ccc(NC(C)=O)cc2o1 + hydrogen atom, [H]	99.4
C-N	COc1cc2cc[c]cc2o1 + CC([NH])=O	109.6
C-O	methoxy radical, C[O] + CC(=O)Nc1ccc2c[c]oc2c1	110.4
C-H	COc1cc2c[c]c(NC(C)=O)cc2o1 + hydrogen atom, [H]	113.3
C-H	COc1cc2[c]cc(NC(C)=O)cc2o1 + hydrogen atom, [H]	113.5
C-H	COc1cc2ccc(NC(C)=O)[c]c2o1 + hydrogen atom, [H]	115.6
C-H	COc1[c]c2ccc(NC(C)=O)cc2o1 + hydrogen atom, [H]	120.9

**COc1cc2ccc(OC(C)=O)cc2o1**

bond	radicals formed	bond dissociation enthalpy (kcal/mol)
C-O	methyl radical, [CH3] + CC(=O)Oc1ccc2cc([O])oc2c1	45.9
C-O	COc1cc2ccc([O])cc2o1 + acetyl radical, C[C]=O	70.9
C-C	COc1cc2ccc(O[C]=O)cc2o1 + methyl radical, [CH3]	92.9
C-H	[CH2]C(=O)Oc1ccc2cc(OC)oc2c1 + hydrogen atom, [H]	98.5
C-H	[CH2]Oc1cc2ccc(OC(C)=O)cc2o1 + hydrogen atom, [H]	99.5
C-O	COc1cc2cc[c]cc2o1 + CC([O])=O	99.7
C-O	methoxy radical, C[O] + CC(=O)Oc1ccc2c[c]oc2c1	110.7
C-H	COc1cc2[c]cc(OC(C)=O)cc2o1 + hydrogen atom, [H]	113.7
C-H	COc1cc2c[c]c(OC(C)=O)cc2o1 + hydrogen atom, [H]	114.3
C-H	COc1cc2ccc(OC(C)=O)[c]c2o1 + hydrogen atom, [H]	115.7
C-H	COc1[c]c2ccc(OC(C)=O)cc2o1 + hydrogen atom, [H]	121.1

**COc1cc2ccc(SC)cc2o1**

bond	radicals formed	bond dissociation enthalpy (kcal/mol)
C-O	methyl radical, [CH3] + CSc1ccc2cc([O])oc2c1	43.5
C-S	COc1cc2ccc([S])cc2o1 + methyl radical, [CH3]	64.0
C-S	COc1cc2cc[c]cc2o1 + C[S]	86.0
C-H	[CH2]Sc1ccc2cc(OC)oc2c1 + hydrogen atom, [H]	93.3
C-H	[CH2]Oc1cc2ccc(SC)cc2o1 + hydrogen atom, [H]	99.6
C-O	methoxy radical, C[O] + CSc1ccc2c[c]oc2c1	110.0
C-H	COc1cc2c[c]c(SC)cc2o1 + hydrogen atom, [H]	112.4
C-H	COc1cc2[c]cc(SC)cc2o1 + hydrogen atom, [H]	113.3
C-H	COc1cc2ccc(SC)[c]c2o1 + hydrogen atom, [H]	114.3
C-H	COc1[c]c2ccc(SC)cc2o1 + hydrogen atom, [H]	121.1

**COc1cc2ccc([N+](=O)[O-])cc2o1**

bond	radicals formed	bond dissociation enthalpy (kcal/mol)
C-O	methyl radical, [CH3] + [O]c1cc2ccc([N+](=O)[O-])cc2o1	49.5
C-N	COc1cc2cc[c]cc2o1 + O=[N+][O-]	75.1
C-H	[CH2]Oc1cc2ccc([N+](=O)[O-])cc2o1 + hydrogen atom, [H]	100.0
C-O	methoxy radical, C[O] + O=[N+]([O-])c1ccc2c[c]oc2c1	111.9
C-H	COc1cc2[c]cc([N+](=O)[O-])cc2o1 + hydrogen atom, [H]	114.2
C-H	COc1cc2c[c]c([N+](=O)[O-])cc2o1 + hydrogen atom, [H]	115.7
C-H	COc1cc2ccc([N+](=O)[O-])[c]c2o1 + hydrogen atom, [H]	118.0
C-H	COc1[c]c2ccc([N+](=O)[O-])cc2o1 + hydrogen atom, [H]	121.4

**COc1ccc2cc(-c3ccccc3)oc2c1**

bond	radicals formed	bond dissociation enthalpy (kcal/mol)
C-O	methyl radical, [CH3] + [O]c1ccc2cc(-c3ccccc3)oc2c1	60.1
C-H	[CH2]Oc1ccc2cc(-c3ccccc3)oc2c1 + hydrogen atom, [H]	97.6
C-O	methoxy radical, C[O] + [c]1ccc2cc(-c3ccccc3)oc2c1	101.7
C-H	COc1ccc2cc(-c3c[c]ccc3)oc2c1 + hydrogen atom, [H]	112.7
C-H	COc1ccc2cc(-c3[c]cccc3)oc2c1 + hydrogen atom, [H]	112.7
C-H	COc1ccc2cc(-c3cc[c]cc3)oc2c1 + hydrogen atom, [H]	113.1
C-H	COc1c[c]c2cc(-c3ccccc3)oc2c1 + hydrogen atom, [H]	113.4
C-H	COc1[c]cc2cc(-c3ccccc3)oc2c1 + hydrogen atom, [H]	113.5
C-H	COc1[c]c2oc(-c3ccccc3)cc2cc1 + hydrogen atom, [H]	115.2
C-H	COc1ccc2[c]c(-c3ccccc3)oc2c1 + hydrogen atom, [H]	119.7
C-C	COc1ccc2c[c]oc2c1 + phenyl radical, [c]1ccccc1	128.1

**COc1ccc2cc(Br)oc2c1**

bond	radicals formed	bond dissociation enthalpy (kcal/mol)
C-O	methyl radical, [CH3] + [O]c1ccc2cc(Br)oc2c1	61.9
C-Br	COc1ccc2c[c]oc2c1 + bromine atom, [Br]	86.3
C-H	[CH2]Oc1ccc2cc(Br)oc2c1 + hydrogen atom, [H]	97.8
C-O	methoxy radical, C[O] + Brc1cc2cc[c]cc2o1	101.9
C-H	COc1[c]cc2cc(Br)oc2c1 + hydrogen atom, [H]	113.7
C-H	COc1c[c]c2cc(Br)oc2c1 + hydrogen atom, [H]	113.7
C-H	COc1[c]c2oc(Br)cc2cc1 + hydrogen atom, [H]	115.6
C-H	COc1ccc2[c]c(Br)oc2c1 + hydrogen atom, [H]	121.1

**COc1ccc2cc(C(=O)O)oc2c1**

bond	radicals formed	bond dissociation enthalpy (kcal/mol)
C-O	methyl radical, [CH3] + [O]c1ccc2cc(C(=O)O)oc2c1	63.2
C-H	[CH2]Oc1ccc2cc(C(=O)O)oc2c1 + hydrogen atom, [H]	98.1
C-O	methoxy radical, C[O] + O=C(O)c1cc2cc[c]cc2o1	102.5
C-O	COc1ccc2cc([C]=O)oc2c1 + hydroxyl radical, [OH]	108.4
O-H	COc1ccc2cc(C([O])=O)oc2c1 + hydrogen atom, [H]	110.3
C-C	COc1ccc2c[c]oc2c1 + O=[C]O	112.7
C-H	COc1c[c]c2cc(C(=O)O)oc2c1 + hydrogen atom, [H]	113.8
C-H	COc1[c]cc2cc(C(=O)O)oc2c1 + hydrogen atom, [H]	114.0
C-H	COc1[c]c2oc(C(=O)O)cc2cc1 + hydrogen atom, [H]	115.7
C-H	COc1ccc2[c]c(C(=O)O)oc2c1 + hydrogen atom, [H]	120.8